Computed geometry (isolated molecules, Å, at the energy minimum):

**Nc1ccc(CC[C@@H](Cl)CO)cc1, C10H14ClNO**

Rotational constants (GHz): 1.411, 0.327, 0.313

27
Nc1ccc(CC[C@@H](Cl)CO)cc1
C -1.1442 0.0418 -1.2951
C -0.4153 -0.9095 -0.5833
H 1.6308 0.0367 -4.7446
H 1.5908 1.1414 2.9247
H -0.4888 -1.1573 2.8732
H -0.7275 -2.4891 0.8220
H 0.0255 1.1911 0.9991
C -0.8807 -1.4107 0.7569
C 0.5173 0.1017 -3.0498
H -0.7412 1.1636 4.4820
C -0.1425 -0.7504 1.9235
N 1.0094 0.6468 -4.2403
C 0.5431 1.4079 3.0662
H 0.4511 2.4943 2.9929
C 1.2550 -0.8517 -2.3448
H 0.2955 1.0147 -4.8467
O 0.1869 0.9495 4.3514
C -0.2633 0.7595 1.9566
H 1.3784 -2.0888 -0.6088
H -1.2743 1.2845 -3.0400
C 0.7909 -1.3448 -1.1333
H -2.0834 0.3997 -0.8920
Cl -1.9931 1.2400 2.1805
C -0.6895 0.5439 -2.5087
H 0.9258 -0.9746 1.8453
H -1.9512 -1.2337 0.8630
H 2.1942 -1.2062 -2.7500

**Nc1ccc(CC[C@@H](Cl)OC(F)(F)F)cc1, C10H11ClF3NO**

Rotational constants (GHz): 0.713, 0.259, 0.231

27
Nc1ccc(CC[C@@H](Cl)OC(F)(F)F)cc1
H 2.2706 -0.2007 2.7006
H 0.9902 0.0610 4.7218
C 1.4368 0.2612 2.1877
C 0.6074 1.5101 -1.3115
H 1.4171 -0.3883 -1.9460
H 2.4759 0.3899 0.3279
H -0.8084 -0.8689 -0.9602
Cl -2.1355 0.3369 -2.4567
F -0.8957 -3.7951 -3.2620
C -0.6855 1.4399 0.8595
O -0.5428 -1.7155 -2.8289
F -2.3481 -2.7699 -2.0446
H -0.1967 2.1837 -1.6058
H 0.6484 0.5236 -3.2458
H -0.5512 0.6790 4.7416
N 0.1197 0.1373 4.2230
C 0.2555 0.5200 2.8868
C -0.8071 1.1116 2.2040
C 0.5731 0.2602 -2.1905
F -0.4281 -3.2563 -1.2296
H 1.5472 2.0283 -1.5070
H -1.7332 1.3118 2.7271
C 0.4905 1.1904 0.1553
C -1.0552 -2.8634 -2.3430
C 1.5463 0.5938 0.8455
H -1.5237 1.8960 0.3481
C -0.6674 -0.5763 -1.9975

**Nc1ccc(CC[C@@H](Cl)c2ccco2)cc1, C13H14ClNO**

Rotational constants (GHz): 0.770, 0.276, 0.241

30
Nc1ccc(CC[C@@H](Cl)c2ccco2)cc1
C 1.0028 0.9633 -0.5217
C 0.4728 -1.6245 3.8298
H 0.7004 4.3183 -2.5996
H 1.4629 0.8815 0.4548
H -0.4976 -3.1435 0.3055
H 1.2059 -2.2352 -1.2114
C 0.2616 2.3534 -2.3550
C 0.5714 -0.1917 -1.1701
H 1.1962 3.1006 -0.5734
C -1.4229 -1.2874 0.8228
C -0.1734 1.2013 -3.0141
H -1.6604 -0.3281 0.3704
C 0.8532 2.2188 -1.0996
H 1.3280 -1.4701 0.3607
C -0.0174 -0.0461 -2.4273
H -0.7804 1.0946 2.5112
C -0.4542 0.1063 2.7839
C 0.3180 -0.2818 3.9251
H -0.6348 1.2866 -3.9897
C -0.7054 -1.0322 2.0888
H -0.0155 3.6139 -3.9194
C 0.7011 -1.5483 -0.5292
O -0.1403 -2.1014 2.7147
H 0.9667 -2.3557 4.4421
H -1.2616 -2.3053 -1.0399
Cl -3.0210 -2.0658 1.1608
H -0.3587 -0.9239 -2.9625
H 0.7009 0.3495 4.7065
C -0.6488 -2.1646 -0.1492
N 0.0507 3.6173 -2.9152

**Nc1ccc(CC[C@@H](O)Cl)cc1, C9H12ClNO**

Rotational constants (GHz): 1.657, 0.447, 0.416

24
Nc1ccc(CC[C@@H](O)Cl)cc1
H -2.6704 0.6742 -0.4129
H 0.4688 0.2991 3.2110
C 0.3222 -0.1685 2.2460
N 1.8899 -1.9146 2.8611
C -0.0848 -1.3669 -0.2152
H -1.9547 2.0942 -2.2398
H -0.2303 -1.8373 -1.1791
H 1.0305 0.6140 -0.9606
C 0.8173 -1.9233 0.6853
C -1.7304 0.4243 -0.9081
H 2.2758 -1.2714 3.5316
C 0.1026 1.5798 -2.3327
C 1.0340 -1.3289 1.9278
C -0.7925 -0.2045 0.0895
H 1.3528 -2.8265 0.4231
H -1.1084 1.2805 1.6088
Cl -0.0937 0.3004 -3.6269
H 2.6048 -2.4976 2.4595
O 1.2221 1.3373 -1.5694
C -1.1985 1.7053 -1.5570
C -0.5715 0.3793 1.3392
H -1.0219 2.4660 -0.7923
H 0.3009 2.4830 -2.8999
H -1.9644 -0.2980 -1.6889

**O=C(O)[C@@H](Cl)CCCCl, C5H8Cl2O2**

Rotational constants (GHz): 1.634, 0.652, 0.564

17
O=C(O)[C@@H](Cl)CCCCl
O -2.9233 -1.2702 -0.2801
Cl 2.3646 -1.5995 -0.5782
C 0.2183 0.2634 0.8203
H -0.5972 -0.7598 -0.9140
C 1.4489 0.8775 0.1668
H 2.9263 0.5314 -1.3693
O -2.3397 -0.4908 1.7415
H -3.6825 -1.5704 0.2352
C -0.9022 -0.0544 -0.1451
Cl -1.4490 1.4141 -1.0224
H 1.2914 0.0596 -1.8381
H -0.1646 0.9251 1.5950
C -2.1176 -0.6117 0.5682
H 2.2277 0.9813 0.9222
C 1.9968 0.0996 -1.0123
H 1.2128 1.8799 -0.1963
H 0.4895 -0.6750 1.3067